Electron affinities of radicals (computed, gas phase, 298.15 K, machine-learned potential, ±2 kJ/mol)

| radical | anion | electron affinity (kJ/mol) |
| --- | --- | --- |
| [O]c1ccc(C2CC2)cn1 | [O-]c1ccc(C2CC2)cn1 | 244.5 |